## Computed electron affinities of radicals (isolated molecules, 298.15 K, ±0.02 eV)

radical: anion, electron affinity (eV)
- O=C(COC(F)(F)F)[C](O)O: O=C(COC(F)(F)F)[C-](O)O, 1.674
- O=C([CH]O)Cc1ccc([N+](=O)[O-])cc1: O=C([CH-]O)Cc1ccc([N+](=O)[O-])cc1, 2.031
- O=C([CH]O)C[N+](=O)[O-]: O=C([CH-]O)C[N+](=O)[O-], 2.144
- O=C([CH]OC(F)(F)F)C(O)O: O=C([CH-]OC(F)(F)F)C(O)O, 2.790
- [O]CC(=O)Cc1ccc([N+](=O)[O-])cc1: O=C(C[O-])Cc1ccc([N+](=O)[O-])cc1, 2.965
- [O]CC(=O)C[N+](=O)[O-]: O=C(C[O-])C[N+](=O)[O-], 3.044
- [O]C(O)C(=O)COC(F)(F)F: O=C(COC(F)(F)F)C([O-])O, 3.077
- O=C([CH]c1ccc([N+](=O)[O-])cc1)CO: O=C([CH-]c1ccc([N+](=O)[O-])cc1)CO, 3.119